**Bond lengths and angles of O=[N+]([O-])[C@H]1N[C@H]1O, computed (gas phase, atoms numbered as in the SMILES, hydrogens last)**

{"bond": "O1=N2", "length_angstrom": 1.215}
{"bond": "N2-O3", "length_angstrom": 1.232}
{"bond": "N2-C4", "length_angstrom": 1.465}
{"bond": "C4-N5", "length_angstrom": 1.454}
{"bond": "N5-C6", "length_angstrom": 1.445}
{"bond": "C6-O7", "length_angstrom": 1.367}
{"bond": "C6-C4", "length_angstrom": 1.501}

{"angle": "O1-N2-O3", "value_degrees": 125.0}
{"angle": "O1-N2-C4", "value_degrees": 116.9}
{"angle": "O3-N2-C4", "value_degrees": 118.0}
{"angle": "N2-C4-N5", "value_degrees": 118.5}
{"angle": "N2-C4-C6", "value_degrees": 115.3}
{"angle": "N5-C4-C6", "value_degrees": 58.6}
{"angle": "C4-N5-C6", "value_degrees": 62.3}
{"angle": "N5-C6-O7", "value_degrees": 122.9}
{"angle": "N5-C6-C4", "value_degrees": 59.1}
{"angle": "O7-C6-C4", "value_degrees": 122.9}